Enthalpies of homolysis, calculated (gas phase, 298.15 K, from a machine-learned potential, ±1.8 kJ/mol)

CCC(Br)C(=O)O

| bond | radicals formed | enthalpy of homolysis (kJ/mol) |
| --- | --- | --- |
| O-H | CCC(Br)C([O])=O + [H] | 459 |
| C-O | CCC(Br)[C]=O + [OH] | 450 |
| C-H | [CH2]CC(Br)C(=O)O + [H] | 425 |
| C-H | C[CH]C(Br)C(=O)O + [H] | 400 |
| C-H | CC[C](Br)C(=O)O + [H] | 379 |
| C-C | CC[CH]Br + O=[C]O | 369 |
| C-C | [CH3] + [CH2]C(Br)C(=O)O | 369 |
| C-C | [CH2]C + O=C(O)[CH]Br | 350 |
| C-Br | CC[CH]C(=O)O + [Br] | 258 |

[C-]#[N+]Cc1cccs1

| bond | radicals formed | enthalpy of homolysis (kJ/mol) |
| --- | --- | --- |
| C-H | [C-]#[N+]Cc1cc[c]s1 + [H] | 493 |
| C-H | [C-]#[N+]Cc1c[c]cs1 + [H] | 485 |
| C-H | [C-]#[N+]Cc1[c]ccs1 + [H] | 485 |
| C-C | [C-]#[N+][CH2] + [c]1cccs1 | 418 |
| C-H | [C-]#[N+][CH]c1cccs1 + [H] | 334 |

O=CC1=CC1

| bond | radicals formed | enthalpy of homolysis (kJ/mol) |
| --- | --- | --- |
| C-H | O=CC1=[C]C1 + [H] | 456 |
| C-C | [CH]=O + [C]1=CC1 | 390 |
| C-H | O=CC1=C[CH]1 + [H] | 374 |
| C-H | O=[C]C1=CC1 + [H] | 352 |

COC1CCO1

| bond | radicals formed | enthalpy of homolysis (kJ/mol) |
| --- | --- | --- |
| C-H | COC1[CH]CO1 + [H] | 432 |
| C-H | [CH2]OC1CCO1 + [H] | 408 |
| C-H | COC1C[CH]O1 + [H] | 404 |
| C-H | CO[C]1CCO1 + [H] | 402 |
| C-O | C[O] + [CH]1CCO1 | 384 |
| C-O | [CH3] + [O]C1CCO1 | 343 |

CC(=O)ON1CC1

| bond | radicals formed | enthalpy of homolysis (kJ/mol) |
| --- | --- | --- |
| C-H | CC(=O)ON1[CH]C1 + [H] | 444 |
| C-H | [CH2]C(=O)ON1CC1 + [H] | 412 |
| C-C | [CH3] + O=[C]ON1CC1 | 384 |
| C-O | C[C]=O + [O]N1CC1 | 327 |
| N-O | CC([O])=O + C1C[N]1 | 215 |

Oc1csc(C2CC2)n1

| bond | radicals formed | enthalpy of homolysis (kJ/mol) |
| --- | --- | --- |
| C-H | Oc1[c]sc(C2CC2)n1 + [H] | 504 |
| C-C | Oc1cs[c]n1 + [CH]1CC1 | 485 |
| C-O | [OH] + [c]1csc(C2CC2)n1 | 482 |
| C-H | Oc1csc(C2[CH]C2)n1 + [H] | 456 |
| C-H | Oc1csc([C]2CC2)n1 + [H] | 404 |
| O-H | [O]c1csc(C2CC2)n1 + [H] | 346 |

CSC1CCC(=O)N1

| bond | radicals formed | enthalpy of homolysis (kJ/mol) |
| --- | --- | --- |
| N-H | CSC1CCC(=O)[N]1 + [H] | 446 |
| C-H | CSC1[CH]CC(=O)N1 + [H] | 404 |
| C-H | CSC1C[CH]C(=O)N1 + [H] | 396 |
| C-H | [CH2]SC1CCC(=O)N1 + [H] | 395 |
| C-H | CS[C]1CCC(=O)N1 + [H] | 377 |
| C-S | [CH3] + O=C1CCC([S])N1 | 315 |
| C-S | C[S] + O=C1CC[CH]N1 | 283 |

Clc1nn[nH]n1

| bond | radicals formed | enthalpy of homolysis (kJ/mol) |
| --- | --- | --- |
| N-H | ClC1=N[N]N=N1 + [H] | 454 |
| C-Cl | [Cl] + [c]1nn[nH]n1 | 424 |